# Computed bond lengths and angles (gas phase, atoms numbered as in the SMILES, hydrogens last)

## O=C([C@H]1CNN[C@H]1C(F)F)n1ccnc1

bond: length (Å)
O1=C2: 1.207
C2-C3: 1.514
C3-C4: 1.546
C4-N5: 1.485
N5-N6: 1.431
N6-C7: 1.455
C7-C8: 1.507
C8-F9: 1.357
C8-F10: 1.359
C2-N11: 1.400
N11:C12: 1.389
C12:C13: 1.356
C13:N14: 1.389
N14:C15: 1.299
C7-C3: 1.549
C15:N11: 1.383

angle: value (degrees)
O1-C2-C3: 122.1
O1-C2-N11: 120.2
C3-C2-N11: 117.6
C2-C3-C4: 109.6
C2-C3-C7: 111.9
C4-C3-C7: 100.0
C3-C4-N5: 106.8
C4-N5-N6: 108.1
N5-N6-C7: 104.7
N6-C7-C8: 111.7
N6-C7-C3: 105.2
C8-C7-C3: 118.7
C7-C8-F9: 111.2
C7-C8-F10: 109.3

## O=C([C@H]1Cc2[nH]nnc2N1)[C@H]1CCCCc2ccccc21

bond: length (Å)
O1=C2: 1.211
C2-C3: 1.535
C3-C4: 1.566
C4-C5: 1.488
C5:N6: 1.347
N6:N7: 1.352
N7:N8: 1.317
N8:C9: 1.347
C9-N10: 1.405
C2-C11: 1.516
C11-C12: 1.537
C12-C13: 1.525
C13-C14: 1.525
C14-C15: 1.534
C15-C16: 1.505
C16:C17: 1.394
C17:C18: 1.391
C18:C19: 1.387
C19:C20: 1.392
C20:C21: 1.395
N10-C3: 1.478
C21-C11: 1.520
C9:C5: 1.359
C21:C16: 1.404

angle: value (degrees)
O1-C2-C3: 120.0
O1-C2-C11: 121.9
C3-C2-C11: 117.9
C2-C3-C4: 113.4
C2-C3-N10: 110.5
C4-C3-N10: 106.9
C3-C4-C5: 98.3
C4-C5-N6: 145.1
C4-C5-C9: 110.9
N6-C5-C9: 103.7
C5-N6-N7: 110.4
N6-N7-N8: 108.0
N7-N8-C9: 106.9
N8-C9-N10: 135.8